**Bonds broken and formed, calculated (isolated molecules, 298.15 K, bond dissociation enthalpies in kcal/mol, ±0.5 kcal/mol)**

CC(C)C(CO)CF + hydrogen peroxide (OO) -> OCC(O)CF + 2-propanol (CC(C)O); broken C-C in CC(C)C(CO)CF 86.3, O-O in hydrogen peroxide (OO) 50.1; formed C-O in OCC(O)CF 98.2, C-O in 2-propanol (CC(C)O) 95.4; ΔH 136.4 - 193.6 = -57.2 kcal/mol